Conformers (computed, gas phase, atoms numbered as in the SMILES, hydrogens last, machine-learned potential, ±0.1 kcal/mol)

CO[C@@H]1CCNC[C@H]1OC[C@@H]1c2[nH]ccc2C[C@@H](C)[C@@H]1Br:

conformer: shape | ΔE (kcal/mol)
1: C1-O2-C3-C4 -125°; C7-C8-O9-C10 -67°; C8-O9-C10-C11 -60°; O9-C10-C11-C12 -57°; O2 on C3 equatorial; O9 on C8 equatorial; hydrogen bond N13-H···O2 2.05 Å | 0.00
2: C1-O2-C3-C4 73°; C7-C8-O9-C10 45°; C8-O9-C10-C11 163°; O9-C10-C11-C12 -80°; O2 on C3 equatorial; O9 on C8 equatorial; hydrogen bond N13-H···O2 1.93 Å | 1.69
3: C1-O2-C3-C4 -84°; C7-C8-O9-C10 -76°; C8-O9-C10-C11 -170°; O9-C10-C11-C12 -66°; O2 on C3 equatorial; O9 on C8 equatorial; hydrogen bond N13-H···O9 2.20 Å | 1.77
4: C1-O2-C3-C4 -79°; C7-C8-O9-C10 -152°; C8-O9-C10-C11 177°; O9-C10-C11-C12 -180°; O2 on C3 equatorial; O9 on C8 equatorial | 1.91
5: C1-O2-C3-C4 54°; C7-C8-O9-C10 -151°; C8-O9-C10-C11 175°; O9-C10-C11-C12 -67°; O2 on C3 equatorial; O9 on C8 equatorial; hydrogen bond N13-H···O9 2.24 Å | 2.80

CO[C@@H]1CCNC[C@@H]1S(=O)(=O)Nc1cc(Cl)cc(Cl)c1:

1: C1-O2-C3-C4 -82°; C7-C8-S9-O10 61°; C8-S9-N12-C13 76°; S9-N12-C13-C14 51°; O2 on C3 axial; S9 on C8 equatorial; hydrogen bond N12-H···O2 2.21 Å | 0.00
2: C1-O2-C3-C4 -63°; C7-C8-S9-O10 -88°; C8-S9-N12-C13 -60°; S9-N12-C13-C14 121°; O2 on C3 equatorial; S9 on C8 axial; hydrogen bond N12-H···O2 2.22 Å | 1.23
3: C1-O2-C3-C4 -84°; C7-C8-S9-O10 -167°; C8-S9-N12-C13 174°; S9-N12-C13-C14 -59°; O2 on C3 axial; S9 on C8 equatorial; hydrogen bond N12-H···O2 2.02 Å | 2.31
4: C1-O2-C3-C4 -90°; C7-C8-S9-O10 -168°; C8-S9-N12-C13 54°; S9-N12-C13-C14 -136°; O2 on C3 axial; S9 on C8 equatorial | 2.67
5: C1-O2-C3-C4 -92°; C7-C8-S9-O10 -162°; C8-S9-N12-C13 -60°; S9-N12-C13-C14 -58°; O2 on C3 axial; S9 on C8 equatorial | 3.80

CO[C@@H]1CCNC[C@@H]2CCN[C@H](C(F)(F)F)C[C@@H]2N1:

1: C1-O2-C3-C4 -173°; N11-C12-C13-F14 -66° | 0.00
2: C1-O2-C3-C4 -75°; N11-C12-C13-F14 -62° | 2.72
3: C1-O2-C3-C4 -170°; N11-C12-C13-F14 -62° | 2.78
4: C1-O2-C3-C4 -80°; N11-C12-C13-F14 176° | 3.22
5: C1-O2-C3-C4 54°; N11-C12-C13-F14 57° | 3.97